**Conformers, computed (isolated molecules, atoms numbered as in the SMILES, hydrogens last, ±0.004 eV)**

C[S@](=O)[C@@](O)(C#N)CCO

conformer	shape	energy above the lowest (eV)
1	C1-S2-C4-O5 75°; S2-C4-O5-H14 31°; S2-C4-C8-C9 -65°; C4-C8-C9-O10 64°; C8-C9-O10-H19 -164°; hydrogen bond O5-H···O3 1.87 Å	0.000
2	C1-S2-C4-O5 -64°; S2-C4-O5-H14 -153°; S2-C4-C8-C9 -176°; C4-C8-C9-O10 -59°; C8-C9-O10-H19 169°; hydrogen bond O5-H···O10 1.89 Å	0.005
3	C1-S2-C4-O5 -70°; S2-C4-O5-H14 -87°; S2-C4-C8-C9 57°; C4-C8-C9-O10 59°; C8-C9-O10-H19 -172°; hydrogen bond O5-H···O10 1.85 Å	0.023
4	C1-S2-C4-O5 167°; S2-C4-O5-H14 -46°; S2-C4-C8-C9 63°; C4-C8-C9-O10 -76°; C8-C9-O10-H19 77°; hydrogen bond O5-H···O3 2.23 Å; hydrogen bond O10-H···O3 1.85 Å	0.045
5	C1-S2-C4-O5 73°; S2-C4-O5-H14 34°; S2-C4-C8-C9 178°; C4-C8-C9-O10 -74°; C8-C9-O10-H19 57°; hydrogen bond O5-H···O3 1.93 Å; hydrogen bond O10-H···O5 2.11 Å	0.070

C[S@](=O)[C@](O)(C#N)CN

conformer	shape	energy above the lowest (eV)
1	C1-S2-C4-O5 47°; S2-C4-O5-H13 93°; S2-C4-C8-N9 -84°; C4-C8-N9-H16 -158°; hydrogen bond O5-H···N9 1.92 Å; hydrogen bond N9-H···O3 2.22 Å	0.000
2	C1-S2-C4-O5 74°; S2-C4-O5-H13 31°; S2-C4-C8-N9 -174°; C4-C8-N9-H16 54°; hydrogen bond O5-H···O3 1.91 Å	0.059
3	C1-S2-C4-O5 141°; S2-C4-O5-H13 -31°; S2-C4-C8-N9 64°; C4-C8-N9-H16 -161°; hydrogen bond O5-H···O3 1.90 Å	0.082
4	C1-S2-C4-O5 76°; S2-C4-O5-H13 28°; S2-C4-C8-N9 -65°; C4-C8-N9-H16 60°; hydrogen bond O5-H···O3 1.89 Å	0.100
5	C1-S2-C4-O5 46°; S2-C4-O5-H13 144°; S2-C4-C8-N9 -165°; C4-C8-N9-H16 -85°; hydrogen bond O5-H···N9 2.03 Å	0.119

C[S@](=O)[C@@](O)(C#N)CN

conformer	shape	energy above the lowest (eV)
1	C1-S2-C4-O5 -164°; S2-C4-O5-H13 -95°; S2-C4-C8-N9 81°; C4-C8-N9-H16 155°; hydrogen bond O5-H···N9 1.91 Å; hydrogen bond N9-H···O3 2.20 Å	0.000
2	C1-S2-C4-O5 77°; S2-C4-O5-H13 30°; S2-C4-C8-N9 -50°; C4-C8-N9-H16 -68°; hydrogen bond O5-H···O3 1.88 Å	0.020
3	C1-S2-C4-O5 -66°; S2-C4-O5-H13 -148°; S2-C4-C8-N9 165°; C4-C8-N9-H16 -158°; hydrogen bond O5-H···N9 2.08 Å	0.030
4	C1-S2-C4-O5 -171°; S2-C4-O5-H13 -144°; S2-C4-C8-N9 156°; C4-C8-N9-H16 -152°; hydrogen bond O5-H···N9 2.00 Å	0.097
5	C1-S2-C4-O5 164°; S2-C4-O5-H13 -44°; S2-C4-C8-N9 170°; C4-C8-N9-H16 67°; hydrogen bond O5-H···O3 2.14 Å	0.132

C[S@](=O)[C@](O)(C#N)Cc1ccccc1

conformer	shape	energy above the lowest (eV)
1	C1-S2-C4-O5 69°; S2-C4-O5-H18 35°; S2-C4-C8-C9 62°; C4-C8-C9-C10 -98°; hydrogen bond O5-H···O3 1.95 Å	0.000
2	C1-S2-C4-O5 146°; S2-C4-O5-H18 -36°; S2-C4-C8-C9 59°; C4-C8-C9-C10 -97°; hydrogen bond O5-H···O3 1.95 Å	0.011
3	C1-S2-C4-O5 72°; S2-C4-O5-H18 33°; S2-C4-C8-C9 -176°; C4-C8-C9-C10 87°; hydrogen bond O5-H···O3 1.92 Å	0.026
4	C1-S2-C4-O5 153°; S2-C4-O5-H18 -42°; S2-C4-C8-C9 180°; C4-C8-C9-C10 82°; hydrogen bond O5-H···O3 2.07 Å	0.107

C[S@](=O)[C@@](O)(C#N)Cc1ccccc1

conformer	shape	energy above the lowest (eV)
1	C1-S2-C4-O5 -73°; S2-C4-O5-H18 -77°; S2-C4-C8-C9 66°; C4-C8-C9-C10 -91°	0.000
2	C1-S2-C4-O5 70°; S2-C4-O5-H18 36°; S2-C4-C8-C9 -48°; C4-C8-C9-C10 -61°; hydrogen bond O5-H···O3 1.97 Å	0.030
3	C1-S2-C4-O5 73°; S2-C4-O5-H18 35°; S2-C4-C8-C9 -172°; C4-C8-C9-C10 -81°; hydrogen bond O5-H···O3 1.97 Å	0.031
4	C1-S2-C4-O5 -66°; S2-C4-O5-H18 -158°; S2-C4-C8-C9 173°; C4-C8-C9-C10 -91°	0.035

C[S@](=O)C[C@](O)(C#N)B(O)O

conformer	shape	energy above the lowest (eV)
1	C1-S2-C4-C5 176°; S2-C4-C5-O6 161°; C4-C5-O6-H17 147°; C4-C5-B9-O10 -140°; C5-B9-O10-H18 -179°; hydrogen bond O6-H···O10 2.07 Å; hydrogen bond O11-H···O3 1.69 Å	0.000
2	C1-S2-C4-C5 174°; S2-C4-C5-O6 161°; C4-C5-O6-H17 -74°; C4-C5-B9-O10 -134°; C5-B9-O10-H18 2°; hydrogen bond O10-H···O6 2.10 Å; hydrogen bond O11-H···O3 1.73 Å	0.169
3	C1-S2-C4-C5 126°; S2-C4-C5-O6 -169°; C4-C5-O6-H17 -69°; C4-C5-B9-O10 -49°; C5-B9-O10-H18 -171°	0.286
4	C1-S2-C4-C5 177°; S2-C4-C5-O6 52°; C4-C5-O6-H17 160°; C4-C5-B9-O10 35°; C5-B9-O10-H18 176°; hydrogen bond O6-H···O11 2.26 Å	0.553